Vibrations, calculated (gas phase, harmonic)

C[C@@H]1CS[C@@H](S)[C@](/C=C/[C@@]23CNCCCC[C@@H]2CNO3)([C@@H](O)F)C1, C17H29FN2O2S2

Vibrational wavenumbers, cm⁻¹: 14, 34, 42, 59, 70, 75, 96, 105, 145, 170, 170, 175, 185, 206, 211, 213, 232, 249, 259, 268, 279, 304, 316, 325, 329, 353, 361, 371, 378, 403, 410, 426, 438, 458, 487, 488, 501, 571, 582, 612, 654, 669, 685, 725, 726, 757, 764, 774, 791, 810, 843, 857, 868, 876, 885, 906, 919, 923, 940, 960, 966, 976, 980, 1014, 1021, 1036, 1045, 1051, 1056, 1058, 1063, 1074, 1093, 1102, 1108, 1128, 1141, 1147, 1167, 1171, 1179, 1190, 1194, 1204, 1217, 1221, 1248, 1267, 1273, 1281, 1291, 1296, 1299, 1314, 1326, 1335, 1340, 1345, 1353, 1356, 1367, 1383, 1384, 1386, 1391, 1399, 1402, 1404, 1410, 1414, 1463, 1466, 1474, 1479, 1486, 1486, 1488, 1497, 1498, 1504, 1506, 1512, 1522, 1697, 2713, 2992, 3018, 3018, 3025, 3025, 3028, 3032, 3037, 3042, 3044, 3050, 3053, 3056, 3074, 3079, 3080, 3082, 3094, 3101, 3103, 3105, 3114, 3114, 3159, 3172, 3394, 3542, 3746
Zero-point energy: 12.383 eV
Entropy at 298.15 K (vibrations below 60 cm^-1 counted as 60): 680.9 J/(mol K)
Rotational constants (GHz): 0.306, 0.144, 0.130

C[C@@H]1CS[C@@H](S)[C@](/C=C/[C@]23CNCCCC[C@@H]2CNO3)([C@@H](O)F)C1, C17H29FN2O2S2

Vibrational wavenumbers, cm⁻¹: 19, 39, 42, 66, 79, 88, 93, 104, 126, 130, 156, 181, 202, 216, 218, 226, 229, 246, 252, 261, 276, 290, 305, 340, 353, 366, 373, 381, 390, 408, 436, 442, 464, 472, 506, 513, 544, 548, 577, 597, 606, 672, 684, 722, 727, 746, 757, 779, 794, 809, 820, 843, 856, 857, 880, 890, 904, 913, 930, 948, 980, 990, 996, 1012, 1013, 1038, 1042, 1043, 1050, 1057, 1060, 1079, 1095, 1106, 1114, 1142, 1146, 1156, 1162, 1178, 1186, 1194, 1205, 1218, 1224, 1235, 1262, 1274, 1275, 1292, 1298, 1302, 1308, 1320, 1326, 1328, 1336, 1342, 1355, 1366, 1371, 1375, 1384, 1385, 1393, 1394, 1399, 1412, 1420, 1423, 1458, 1462, 1464, 1482, 1486, 1487, 1489, 1495, 1497, 1500, 1501, 1516, 1523, 1709, 2701, 2957, 3007, 3013, 3014, 3023, 3036, 3040, 3042, 3046, 3052, 3053, 3057, 3061, 3078, 3084, 3084, 3099, 3107, 3111, 3113, 3115, 3130, 3142, 3155, 3201, 3412, 3587, 3779
Zero-point energy: 12.406 eV
Entropy at 298.15 K (vibrations below 60 cm^-1 counted as 60): 678.4 J/(mol K)
Rotational constants (GHz): 0.330, 0.134, 0.133

C=C[C@@H]1CC[C@@H](OC(C)=O)C[C@H]1N(C)C, C12H21NO2

Vibrational wavenumbers, cm⁻¹: 42, 47, 61, 63, 80, 85, 126, 154, 171, 225, 245, 250, 263, 265, 280, 334, 359, 380, 413, 456, 465, 476, 524, 562, 572, 616, 663, 680, 801, 862, 886, 906, 920, 925, 963, 988, 1005, 1012, 1018, 1056, 1062, 1072, 1074, 1088, 1103, 1108, 1122, 1135, 1178, 1195, 1201, 1223, 1266, 1270, 1287, 1303, 1313, 1317, 1326, 1332, 1346, 1372, 1387, 1400, 1402, 1413, 1422, 1445, 1464, 1473, 1481, 1488, 1490, 1491, 1497, 1504, 1508, 1513, 1525, 1693, 1793, 2951, 2955, 2993, 3014, 3025, 3035, 3037, 3065, 3066, 3068, 3078, 3088, 3095, 3105, 3116, 3126, 3136, 3141, 3144, 3180, 3233
Zero-point energy: 8.674 eV
Entropy at 298.15 K (vibrations below 60 cm^-1 counted as 60): 544.0 J/(mol K)
Rotational constants (GHz): 0.986, 0.346, 0.283

C=C[C@@H]1CC[C@H](OC(C)=O)C[C@H]1N(C)C, C12H21NO2

Vibrational wavenumbers, cm⁻¹: 41, 46, 52, 58, 80, 86, 146, 161, 194, 220, 235, 245, 257, 281, 318, 330, 377, 404, 435, 445, 453, 501, 517, 575, 607, 641, 652, 709, 796, 849, 876, 897, 914, 934, 957, 962, 988, 1020, 1031, 1045, 1057, 1071, 1072, 1076, 1087, 1109, 1114, 1127, 1160, 1188, 1196, 1219, 1252, 1268, 1287, 1313, 1318, 1325, 1331, 1347, 1371, 1379, 1394, 1395, 1404, 1414, 1419, 1445, 1458, 1473, 1480, 1480, 1488, 1490, 1493, 1503, 1505, 1514, 1527, 1687, 1793, 2951, 2957, 2982, 3028, 3035, 3039, 3042, 3065, 3068, 3074, 3084, 3091, 3092, 3104, 3116, 3121, 3140, 3151, 3175, 3181, 3238
Zero-point energy: 8.685 eV
Entropy at 298.15 K (vibrations below 60 cm^-1 counted as 60): 539.5 J/(mol K)
Rotational constants (GHz): 0.773, 0.427, 0.350